Bond dissociation enthalpy by substituent, computed (isolated molecules, 298.15 K, from a machine-learned potential, ±0.02 eV)

substituent     molecule                   product                             bond dissociation enthalpy (eV)
ethynyl         C#CCC(C)OC(=O)Cc1cccs1     C#C[CH]C(C)OC(=O)Cc1cccs1 + [H]     3.903
silyl           CC(C[SiH3])OC(=O)Cc1cccs1  CC([CH][SiH3])OC(=O)Cc1cccs1 + [H]  4.236
2-hydroxyethyl  CC(CCCO)OC(=O)Cc1cccs1     CC([CH]CCO)OC(=O)Cc1cccs1 + [H]     4.275
fluoro          CC(CF)OC(=O)Cc1cccs1       CC([CH]F)OC(=O)Cc1cccs1 + [H]       4.335
hydroxymethyl   CC(CCO)OC(=O)Cc1cccs1      CC([CH]CO)OC(=O)Cc1cccs1 + [H]      4.382
H               CC(C)OC(=O)Cc1cccs1        [CH2]C(C)OC(=O)Cc1cccs1 + [H]       4.470

substituent    molecule                          product                                    bond dissociation enthalpy (eV)
amino          NCOC(=O)OCF                       NCOC(=O)O[CH]F + [H]                       4.429
H              COC(=O)OCF                        COC(=O)O[CH]F + [H]                        4.434
fluoro         O=C(OCF)OCF                       O=C(O[CH]F)OCF + [H]                       4.440
4-nitrophenyl  O=C(OCF)OCc1ccc([N+](=O)[O-])cc1  O=C(O[CH]F)OCc1ccc([N+](=O)[O-])cc1 + [H]  4.444
methoxymethyl  COCCOC(=O)OCF                     COCCOC(=O)O[CH]F + [H]                     4.455
hydroxymethyl  O=C(OCF)OCCO                      O=C(O[CH]F)OCCO + [H]                      4.464